**Vibrations (calculated, isolated molecules, harmonic)**

CCC(=O)/C=C/CC1CC1, C9H14O

Vibrational wavenumbers, cm⁻¹: 39, 56, 64, 91, 150, 163, 216, 262, 272, 282, 399, 418, 522, 566, 632, 768, 774, 789, 818, 841, 857, 918, 940, 996, 1010, 1013, 1050, 1076, 1091, 1095, 1104, 1139, 1156, 1204, 1222, 1230, 1250, 1289, 1296, 1322, 1350, 1394, 1418, 1422, 1470, 1473, 1484, 1500, 1508, 1519, 1693, 1735, 3020, 3036, 3056, 3073, 3078, 3132, 3140, 3141, 3147, 3154, 3162, 3167, 3228, 3242
Zero-point energy: 551.0 kJ/mol
Entropy at 298.15 K (vibrations below 60 cm^-1 counted as 60): 443.3 J/(mol K)
Rotational constants (GHz): 3.401, 0.475, 0.433

CCC(=O)/C=C/CCl, C6H9ClO

Vibrational wavenumbers, cm⁻¹: 49, 61, 100, 139, 200, 210, 218, 287, 396, 519, 534, 678, 739, 746, 829, 900, 954, 1005, 1006, 1019, 1078, 1093, 1150, 1207, 1283, 1284, 1319, 1335, 1396, 1423, 1462, 1473, 1501, 1508, 1697, 1761, 3026, 3056, 3060, 3075, 3124, 3135, 3137, 3152, 3192
Zero-point energy: 362.0 kJ/mol
Entropy at 298.15 K (vibrations below 60 cm^-1 counted as 60): 406.6 J/(mol K)
Rotational constants (GHz): 4.588, 0.635, 0.564

CCC(=O)/C=C\CN, C6H11NO

Vibrational wavenumbers, cm⁻¹: 46, 74, 102, 175, 201, 227, 289, 340, 372, 395, 497, 591, 691, 747, 822, 850, 869, 934, 994, 1008, 1024, 1062, 1093, 1109, 1154, 1190, 1266, 1285, 1368, 1382, 1398, 1422, 1447, 1463, 1497, 1501, 1508, 1651, 1664, 1740, 3027, 3056, 3062, 3065, 3117, 3134, 3138, 3142, 3169, 3492, 3582
Zero-point energy: 433.2 kJ/mol
Entropy at 298.15 K (vibrations below 60 cm^-1 counted as 60): 397.1 J/(mol K)
Rotational constants (GHz): 4.615, 1.087, 0.934

CC/C=C/C(=O)CBr, C6H9BrO

Vibrational wavenumbers, cm⁻¹: 44, 48, 98, 138, 186, 202, 263, 290, 382, 519, 538, 635, 694, 769, 854, 893, 902, 933, 1009, 1037, 1092, 1111, 1128, 1216, 1234, 1297, 1326, 1345, 1389, 1424, 1465, 1474, 1509, 1516, 1686, 1751, 3025, 3044, 3053, 3100, 3118, 3127, 3156, 3190, 3192
Zero-point energy: 361.3 kJ/mol
Entropy at 298.15 K (vibrations below 60 cm^-1 counted as 60): 414.3 J/(mol K)
Rotational constants (GHz): 2.130, 0.630, 0.511

CC/C=C/C(=O)CC(=O)O, C7H10O3

Vibrational wavenumbers, cm⁻¹: 15, 62, 71, 110, 147, 206, 208, 287, 289, 405, 450, 462, 531, 613, 619, 715, 738, 853, 866, 878, 908, 925, 972, 1014, 1039, 1110, 1117, 1207, 1229, 1282, 1289, 1298, 1337, 1382, 1396, 1426, 1431, 1473, 1478, 1510, 1515, 1688, 1712, 1835, 3027, 3047, 3055, 3067, 3109, 3121, 3130, 3159, 3194, 3432
Zero-point energy: 427.3 kJ/mol
Entropy at 298.15 K (vibrations below 60 cm^-1 counted as 60): 431.3 J/(mol K)
Rotational constants (GHz): 3.505, 0.537, 0.470